Geometry, computed (gas phase, Å, at the energy minimum)

C=C[C@@H](CC#N)N/C=C/S, C7H10N2S

20
C=C[C@@H](CC#N)N/C=C/S C7H10N2S
H 1.7528 -0.8649 0.6639
H -0.9262 -2.1720 1.7012
H 0.1925 -1.9559 -1.7449
C -0.4079 -0.4626 0.4793
H 1.9904 -2.1769 -1.3854
C -0.4254 1.4953 -1.7283
H -1.8654 -0.7118 2.0542
H -0.0422 2.8486 -0.1754
C 0.0394 -0.7551 2.8929
H 0.5964 2.4541 -3.6258
S -0.5112 2.7696 -2.9413
H -1.1777 -0.6796 -0.2641
N -0.3558 0.9756 0.6516
C -0.2447 1.8186 -0.4384
H -0.6180 0.4833 -2.0511
C 1.0354 -1.7665 -1.0923
C 0.8974 -1.0551 0.0234
H 0.1602 1.2801 1.4629
C -0.8758 -1.0893 1.8008
N 0.7857 -0.4354 3.7165

Rotational constants (GHz): 2.181, 0.514, 0.450

C=C[C@@H](CC#N)N/C=C\S, C7H10N2S

20
C=C[C@@H](CC#N)N/C=C\S C7H10N2S
C -1.7209 1.8750 1.3160
H 1.4495 0.4397 -1.2324
H 0.3704 0.4705 -3.4279
C 0.5556 -0.1463 -1.4211
S -0.5873 2.5145 2.5053
C 0.0225 -0.9332 -0.2570
H -0.9250 -0.6947 -2.8146
N -0.3783 -0.0957 0.8640
H -0.2827 3.6524 1.8685
H -2.2369 0.3132 0.0190
H 1.3057 -2.6439 -0.5696
N 3.1925 -0.7754 1.1279
H -2.6627 2.3806 1.1742
C 1.0364 -1.9694 0.2416
C 2.2540 -1.3274 0.7388
C -1.4862 0.7119 0.6906
H -0.8624 -1.4836 -0.5834
H 0.5965 -2.5497 1.0513
H 0.3872 0.3832 1.3259
C -0.0278 -0.1216 -2.6172

Rotational constants (GHz): 1.401, 0.691, 0.535

C=C[C@@H](CC(=O)O)N/C=C/C, C8H13NO2

24
C=C[C@@H](CC(=O)O)N/C=C/C C8H13NO2
C 0.4551 -0.5561 -0.2521
H -0.0886 1.0185 -1.4516
C -0.0725 1.7463 0.4324
H 0.2687 2.8025 3.4342
C 0.6683 -1.1837 -2.7116
H -0.7421 3.5435 2.1964
H 2.2598 -0.7811 -1.4073
C 1.2757 -1.2489 -1.3379
H 0.0373 0.5472 2.1575
H -1.5844 -1.1325 -0.8692
C -0.8784 -1.2284 -0.0517
C -0.1602 1.5299 1.7499
O -0.2456 -0.4762 -3.0568
H 0.8680 -1.8920 -4.4248
N 0.3496 0.8594 -0.5571
H -2.1778 -2.3736 1.1487
H 1.4317 -2.2976 -1.0873
O 1.2907 -2.0169 -3.5654
C -1.2112 -1.9016 1.0470
H -0.2981 2.7324 0.0429
H -0.5237 -1.9953 1.8787
H -1.4186 2.3412 3.2938
H 1.0282 -0.6474 0.6732
C -0.5319 2.6103 2.7181

Rotational constants (GHz): 2.103, 0.549, 0.484

C=C[C@@H](CC(=O)O)N/C=C\OC(F)(F)F, C8H10F3NO3

25
C=C[C@@H](CC(=O)O)N/C=C\OC(F)(F)F C8H10F3NO3
H -0.9328 -0.9665 -0.9293
O -1.6578 1.1834 -1.4735
H 0.3711 1.2651 0.9163
O -0.3706 2.9118 -0.8714
H 2.5734 -1.8890 -0.7534
C -1.2509 -0.1803 0.9476
H -1.1631 1.9341 1.4408
C -0.9769 1.7344 -0.6458
H -1.4896 -1.6890 2.5038
C 0.6971 -1.4041 0.1545
C 1.5455 -1.5863 -0.8576
C -0.7060 1.2285 0.7444
C 1.6401 -0.5419 -2.9189
N -0.6553 -1.1475 0.0249
H -2.3150 -0.1693 0.7041
H -0.1689 0.9715 3.2803
F 2.9589 -0.7206 -3.0329
H 1.0681 -1.5185 1.1637
H -0.5794 3.1572 -1.7819
O 1.0568 -1.4921 -2.1707
C -0.5731 -0.0261 3.3807
F 1.4604 0.6854 -2.4182
C -1.1100 -0.6848 2.3555
H -0.5287 -0.4753 4.3620
F 1.1069 -0.5802 -4.1249

Rotational constants (GHz): 0.901, 0.391, 0.315

C=C[C@@H](CC(=O)O)N/C=C/S, C7H11NO2S

22
C=C[C@@H](CC(=O)O)N/C=C/S C7H11NO2S
H 1.8766 -0.1201 1.4934
H -0.4967 -2.2345 -1.5489
H 0.9599 -0.9920 -0.5641
H -0.9833 -0.0686 1.4124
S -2.4431 -3.6905 -1.2146
C -1.3963 -1.7298 0.3162
O 1.8094 2.7573 1.6083
O -0.1686 1.8019 2.0184
H -0.2171 2.4272 -2.3765
H 1.3850 3.4424 2.1412
H 2.3162 0.9106 0.1388
H 1.1776 2.3515 -1.1788
H -1.0522 0.2875 -1.6355
C 0.2941 1.8856 -1.5942
C -1.2638 -2.4434 -0.8176
C -0.1621 0.7048 -1.1792
H -2.2116 -1.9660 0.9879
C 0.9241 1.7492 1.5120
H -1.6978 -4.7712 -0.9439
N -0.5758 -0.7267 0.7668
C 1.4830 0.5763 0.7513
C 0.4426 -0.1513 -0.0936

Rotational constants (GHz): 2.317, 0.387, 0.358

C=C[C@@H](CC(=O)O)N/C=C\S, C7H11NO2S

22
C=C[C@@H](CC(=O)O)N/C=C\S C7H11NO2S
H -2.0543 -1.9238 1.5378
O 1.8032 2.4208 2.2559
H 1.5583 -1.3305 -3.7107
C -0.1024 1.3273 1.4076
H -2.0177 -0.4926 -1.5373
H -0.6262 -3.0623 1.8106
H -1.7133 0.2068 0.6128
N -0.2879 0.4342 -0.8544
H -0.5321 2.2718 1.0699
C -0.6232 0.1848 0.5414
O 2.1588 0.8856 0.6688
C -0.1575 -1.1630 1.0247
H 0.9076 -1.3526 0.9614
C -0.5712 -0.5647 -3.0488
C 1.3924 1.4868 1.3783
C -0.9871 -2.0986 1.4824
H -0.4047 1.1876 2.4455
H 2.7630 2.4777 2.1637
S 1.0358 -0.1013 -3.6083
H 0.7081 0.4736 -1.0336
C -0.9994 -0.2463 -1.8164
H -1.2501 -1.0211 -3.7515

Rotational constants (GHz): 1.201, 0.555, 0.432